## Torsional profiles (calculated, isolated molecules, the rest relaxed at each angle, atoms numbered as in the SMILES, hydrogens last, from a machine-learned potential, ±0.004 eV)

### C/N=C/OC(F)(F)F

N2-C3-O4-C5 angle (degrees),energy (eV)
0,0.000
30,0.047
60,0.141
90,0.164
120,0.116
150,0.052
180,0.026
210,0.052
240,0.116
270,0.164
300,0.141
330,0.047

### N=Cc1ccc(F)cc1

N1-C2-C3-C4 angle (degrees),energy (eV)
0,0.000
30,0.054
60,0.195
90,0.288
120,0.193
150,0.052
180,0.000
210,0.052
240,0.193
270,0.288
300,0.195
330,0.054

### CSCC#CCN

C1-S2-C3-C4 angle (degrees),energy (eV)
0,0.133
30,0.071
60,0.000
90,0.058
120,0.128
150,0.089
180,0.047
210,0.089
240,0.128
270,0.058
300,0.000
330,0.071

### CS[C@@H]1COC1=O

C1-S2-C3-C4 angle (degrees),energy (eV)
0,0.217
30,0.084
60,0.000
90,0.078
120,0.120
150,0.042
180,0.035
210,0.106
240,0.130
270,0.090
300,0.109
330,0.223